## Proton affinities of COCN=C=N (calculated, gas phase, 298.15 K, ±0.4 kcal/mol)

ion formed	atom	proton affinity (kcal/mol)
COCN=C=[NH2+]	N	207.4
COC[NH+]=C=N	N	203.0
C[OH+]CN=C=N	O	190.8